## Geometry of C=C[C@H](N)O/C=C/Oc1ccccc1, C11H13NO2, computed (gas phase, Å, at the energy minimum)

27
C=C[C@H](N)O/C=C/Oc1ccccc1 C11H13NO2
H 0.9660 -1.5670 -1.5705
O -1.3765 -0.5233 -0.7437
C -2.3253 -2.0263 -2.2743
H -1.0832 2.1023 2.5155
C 0.8390 2.4437 1.9769
H 0.5316 3.2344 1.2838
H -3.2892 -1.6383 -1.9787
H -0.3831 1.8116 -0.2098
H 3.0162 2.6144 1.9497
C 0.0675 0.9785 0.3220
H 3.2956 3.4835 4.2124
H 0.0275 1.5258 3.5763
N -0.1914 2.2908 2.9513
H 1.1615 -3.3515 -3.2653
C -1.1796 -1.5162 -1.6696
H -0.8624 -4.2803 -4.3439
C 0.1827 -2.9865 -2.9879
C -0.3380 -0.2721 0.1204
O 1.0849 1.2616 1.1805
H 0.0936 -1.1232 0.6313
C 2.3136 3.2529 3.8269
C 2.1624 2.7778 2.5937
C -0.9514 -3.5060 -3.5961
H 1.4600 3.4283 4.4652
C 0.0796 -1.9855 -2.0240
H -3.0957 -3.4121 -3.7057
C -2.2057 -3.0173 -3.2365

Rotational constants (GHz): 2.808, 0.219, 0.206